**Proton affinity by substituent (computed, isolated molecules, 298.15 K, ±0.5 kcal/mol)**

substituent: molecule, product, proton affinity (kcal/mol)
hydroxymethyl: OCc1nc(Br)c[nH]1, OCc1[nH]cc(Br)[nH+]1, 224.3
isopropyl: CC(C)c1nc(Br)c[nH]1, CC(C)c1[nH]cc(Br)[nH+]1, 227.2
amino: Nc1nc(Br)c[nH]1, Nc1[nH]cc(Br)[nH+]1, 225.5
nitro: O=[N+]([O-])c1nc(Br)c[nH]1, O=[N+]([O-])c1[nH]cc(Br)[nH+]1, 203.9
methoxycarbonyl: COC(=O)c1nc(Br)c[nH]1, COC(=O)c1[nH]cc(Br)[nH+]1, 219.2
H: Brc1c[nH]cn1, Brc1c[nH]c[nH+]1, 220.0
methyl: Cc1nc(Br)c[nH]1, Cc1[nH]cc(Br)[nH+]1, 225.1
cyclopropyl: Brc1c[nH]c(C2CC2)n1, Brc1c[nH]c(C2CC2)[nH+]1, 226.4
formyl: O=Cc1nc(Br)c[nH]1, O=Cc1[nH]cc(Br)[nH+]1, 210.4
chloro: Clc1nc(Br)c[nH]1, Clc1[nH]cc(Br)[nH+]1, 215.0
acetoxy: CC(=O)Oc1nc(Br)c[nH]1, CC(=O)Oc1[nH]cc(Br)[nH+]1, 222.2
ethynyl: C#Cc1nc(Br)c[nH]1, C#Cc1[nH]cc(Br)[nH+]1, 220.4
dimethylamino: CN(C)c1nc(Br)c[nH]1, CN(C)c1[nH]cc(Br)[nH+]1, 231.4
acetyl: CC(=O)c1nc(Br)c[nH]1, CC(=O)c1[nH]cc(Br)[nH+]1, 214.1
tert-butyl: CC(C)(C)c1nc(Br)c[nH]1, CC(C)(C)c1[nH]cc(Br)[nH+]1, 228.8
aminomethyl: NCc1nc(Br)c[nH]1, NCc1[nH]cc(Br)[nH+]1, 227.5
fluoro: Fc1nc(Br)c[nH]1, Fc1[nH]cc(Br)[nH+]1, 210.5
acetamido: CC(=O)Nc1nc(Br)c[nH]1, CC(=O)Nc1[nH]cc(Br)[nH+]1, 221.7
methoxy: COc1nc(Br)c[nH]1, COc1[nH]cc(Br)[nH+]1, 220.7
carboxy: O=C(O)c1nc(Br)c[nH]1, O=C(O)c1[nH]cc(Br)[nH+]1, 213.8
vinyl: C=Cc1nc(Br)c[nH]1, C=Cc1[nH]cc(Br)[nH+]1, 223.7
cyano: N#Cc1nc(Br)c[nH]1, N#Cc1[nH]cc(Br)[nH+]1, 206.0
methylthio: CSc1nc(Br)c[nH]1, CSc1[nH]cc(Br)[nH+]1, 222.7
carbamoyl: NC(=O)c1nc(Br)c[nH]1, NC(=O)c1[nH]cc(Br)[nH+]1, 211.2
bromo: Brc1c[nH]c(Br)n1, Brc1c[nH]c(Br)[nH+]1, 216.4
benzyl: Brc1c[nH]c(Cc2ccccc2)n1, Brc1c[nH]c(Cc2ccccc2)[nH+]1, 228.8
hydroxy: Oc1nc(Br)c[nH]1, Oc1[nH]cc(Br)[nH+]1, 215.9
ethyl: CCc1nc(Br)c[nH]1, CCc1[nH]cc(Br)[nH+]1, 226.3
phenyl: Brc1c[nH]c(-c2ccccc2)n1, Brc1c[nH]c(-c2ccccc2)[nH+]1, 226.8
mercapto: Sc1nc(Br)c[nH]1, Sc1[nH]cc(Br)[nH+]1, 219.9
methylsulfonyl: CS(=O)(=O)c1nc(Br)c[nH]1, CS(=O)(=O)c1[nH]cc(Br)[nH+]1, 213.0
trifluoromethyl: FC(F)(F)c1nc(Br)c[nH]1, FC(F)(F)c1[nH]cc(Br)[nH+]1, 209.4